Calculated positions (Å), relaxed positions (Å), forces (eV/Å, ±0.009) and work on the way back, half of force times distance (eV), a distorted molecule. Atoms in the order of the SMILES, hydrogens last

CC(=O)NCC(=S)C(C)(C)C

C1: at (0.06, -0.47, 4.19); relaxed (0.06, -0.47, 4.19); force (-0.04, 0.01, 0.02); work (0.00)
C2: at (-0.55, -0.47, 2.81); relaxed (-0.55, -0.47, 2.81); force (0.07, 0.14, 0.08); work (0.00)
O3: at (-1.64, 0.04, 2.59); relaxed (-1.64, 0.04, 2.59); force (0.00, -0.02, 0.09); work (0.00)
N4: at (0.18, -1.10, 1.85); relaxed (0.18, -1.10, 1.85); force (0.00, 0.31, -0.89); work (0.00)
C5: at (-0.19, -0.98, 0.47); relaxed (-0.19, -0.98, 0.47); force (0.11, 0.20, -0.28); work (0.00)
C6: at (1.03, 0.12, -0.62); relaxed (0.75, -0.14, -0.37); force (-9.86, -5.21, 2.59); work (2.38)
S7: at (2.27, 0.15, 0.12); relaxed (2.27, 0.15, 0.12); force (8.66, 1.28, 3.52); work (0.00)
C8: at (0.16, 0.40, -1.66); relaxed (0.16, 0.40, -1.66); force (0.08, 2.32, -3.55); work (0.00)
C9: at (-0.69, -0.67, -2.36); relaxed (-0.69, -0.67, -2.36); force (0.29, -0.35, 0.57); work (0.00)
C10: at (1.23, 0.89, -2.63); relaxed (1.23, 0.89, -2.63); force (-0.41, 0.81, -1.96); work (0.00)
C11: at (-0.74, 1.59, -1.28); relaxed (-0.74, 1.59, -1.28); force (-0.01, 0.05, 0.13); work (0.00)
H12: at (-0.62, -0.98, 4.87); relaxed (-0.62, -0.98, 4.87); force (0.01, 0.01, 0.00); work (0.00)
H13: at (1.03, -0.95, 4.23); relaxed (1.03, -0.95, 4.23); force (0.01, -0.01, 0.01); work (0.00)
H14: at (0.15, 0.56, 4.53); relaxed (0.15, 0.56, 4.53); force (0.00, 0.00, 0.01); work (0.00)
H15: at (1.16, -1.25, 2.04); relaxed (1.16, -1.25, 2.04); force (0.08, -0.10, 0.09); work (0.00)
H16: at (-1.20, -0.56, 0.45); relaxed (-1.20, -0.56, 0.45); force (0.19, 0.17, -0.05); work (0.00)
H17: at (-0.24, -1.97, 0.00); relaxed (-0.24, -1.97, 0.00); force (0.40, 0.17, -0.11); work (0.00)
H18: at (-0.09, -1.55, -2.60); relaxed (-0.09, -1.55, -2.60); force (-0.03, -0.01, 0.00); work (0.00)
H19: at (-1.08, -0.27, -3.29); relaxed (-1.08, -0.27, -3.29); force (0.11, 0.14, 0.05); work (0.00)
H20: at (-1.53, -0.99, -1.75); relaxed (-1.53, -0.99, -1.75); force (0.06, 0.01, 0.02); work (0.00)
H21: at (1.91, 0.09, -2.90); relaxed (1.91, 0.09, -2.90); force (-0.04, -0.03, -0.02); work (0.00)
H22: at (1.82, 1.70, -2.20); relaxed (1.82, 1.70, -2.20); force (-0.03, 0.03, -0.02); work (0.00)
H23: at (0.74, 1.26, -3.54); relaxed (0.74, 1.26, -3.54); force (0.20, 0.11, -0.25); work (0.00)
H24: at (-1.21, 1.99, -2.17); relaxed (-1.21, 1.99, -2.17); force (0.05, -0.04, -0.04); work (0.00)
H25: at (-1.53, 1.30, -0.58); relaxed (-1.53, 1.30, -0.58); force (0.10, -0.05, 0.01); work (0.00)
H26: at (-0.15, 2.38, -0.82); relaxed (-0.15, 2.38, -0.82); force (-0.04, 0.03, -0.01); work (0.00)

Sum of the work: 2.38 eV. Energy above the relaxed shape: 3.10 eV